Conformers, computed (gas phase, atoms numbered as in the SMILES, hydrogens last, machine-learned potential, ±0.1 kcal/mol)

C=C[C@@H](N/C=C/N)C(=O)OC:

| conformer | shape | energy above the lowest (kcal/mol) |
| --- | --- | --- |
| 1 | C1-C2-C3-N4 8°; C2-C3-N4-C5 -172°; C3-N4-C5-C6 12°; C5-C6-N7-H19 11°; C2-C3-C8-O9 -94° | 0.00 |
| 2 | C1-C2-C3-N4 117°; C2-C3-N4-C5 -78°; C3-N4-C5-C6 -128°; C5-C6-N7-H19 137°; C2-C3-C8-O9 -141° | 0.97 |
| 3 | C1-C2-C3-N4 -2°; C2-C3-N4-C5 -86°; C3-N4-C5-C6 18°; C5-C6-N7-H19 -132°; C2-C3-C8-O9 43° | 1.19 |
| 4 | C1-C2-C3-N4 15°; C2-C3-N4-C5 77°; C3-N4-C5-C6 -15°; C5-C6-N7-H19 13°; C2-C3-C8-O9 8° | 1.71 |

C=C[C@@H](N/C=C\N)OC(F)(F)F:

| conformer | shape | energy above the lowest (kcal/mol) |
| --- | --- | --- |
| 1 | C1-C2-C3-N4 -118°; C2-C3-N4-C5 -175°; C3-N4-C5-C6 152°; C5-C6-N7-H20 -151°; C2-C3-O8-C9 106° | 0.00 |
| 2 | C1-C2-C3-N4 17°; C2-C3-N4-C5 -175°; C3-N4-C5-C6 148°; C5-C6-N7-H20 -152°; C2-C3-O8-C9 103° | 0.16 |
| 3 | C1-C2-C3-N4 -121°; C2-C3-N4-C5 -174°; C3-N4-C5-C6 -98°; C5-C6-N7-H20 36°; C2-C3-O8-C9 108° | 0.46 |
| 4 | C1-C2-C3-N4 126°; C2-C3-N4-C5 62°; C3-N4-C5-C6 -105°; C5-C6-N7-H20 -17°; C2-C3-O8-C9 144° | 0.56 |

C=C[C@@H](N/C=C/N)[S@](C)=O:

| conformer | shape | energy above the lowest (kcal/mol) |
| --- | --- | --- |
| 1 | C1-C2-C3-N4 155°; C2-C3-N4-C5 -78°; C3-N4-C5-C6 11°; C5-C6-N7-H18 -11°; C2-C3-S8-C9 -54°; hydrogen bond N4-H···O10 2.15 Å | 0.00 |
| 2 | C1-C2-C3-N4 147°; C2-C3-N4-C5 -74°; C3-N4-C5-C6 -124°; C5-C6-N7-H18 -15°; C2-C3-S8-C9 -57°; hydrogen bond N4-H···O10 2.20 Å | 0.39 |
| 3 | C1-C2-C3-N4 128°; C2-C3-N4-C5 -69°; C3-N4-C5-C6 -13°; C5-C6-N7-H18 -9°; C2-C3-S8-C9 50° | 2.22 |
| 4 | C1-C2-C3-N4 7°; C2-C3-N4-C5 -84°; C3-N4-C5-C6 4°; C5-C6-N7-H18 141°; C2-C3-S8-C9 160° | 2.24 |
| 5 | C1-C2-C3-N4 -20°; C2-C3-N4-C5 -157°; C3-N4-C5-C6 -23°; C5-C6-N7-H18 142°; C2-C3-S8-C9 -95° | 3.05 |

C=C[C@@H](N/C=C\N)[S@@](C)=O:

| conformer | shape | energy above the lowest (kcal/mol) |
| --- | --- | --- |
| 1 | C1-C2-C3-N4 129°; C2-C3-N4-C5 52°; C3-N4-C5-C6 114°; C5-C6-N7-H18 -37°; C2-C3-S8-C9 81°; hydrogen bond N7-H···O10 2.02 Å | 0.00 |
| 2 | C1-C2-C3-N4 0°; C2-C3-N4-C5 -144°; C3-N4-C5-C6 63°; C5-C6-N7-H18 154°; C2-C3-S8-C9 158°; hydrogen bond N4-H···O10 2.14 Å | 2.24 |
| 3 | C1-C2-C3-N4 10°; C2-C3-N4-C5 -179°; C3-N4-C5-C6 -150°; C5-C6-N7-H18 172°; C2-C3-S8-C9 -68° | 3.33 |
| 4 | C1-C2-C3-N4 -6°; C2-C3-N4-C5 -69°; C3-N4-C5-C6 165°; C5-C6-N7-H18 164°; C2-C3-S8-C9 167° | 4.00 |

C=C[C@@H](N/C=C\N)[S@](C)=O:

| conformer | shape | energy above the lowest (kcal/mol) |
| --- | --- | --- |
| 1 | C1-C2-C3-N4 -5°; C2-C3-N4-C5 -98°; C3-N4-C5-C6 -96°; C5-C6-N7-H18 160°; C2-C3-S8-C9 -62°; hydrogen bond N4-H···O10 2.21 Å; hydrogen bond N7-H···O10 2.18 Å | 0.00 |
| 2 | C1-C2-C3-N4 9°; C2-C3-N4-C5 -105°; C3-N4-C5-C6 -65°; C5-C6-N7-H18 -22°; C2-C3-S8-C9 -76°; hydrogen bond N7-H···O10 1.99 Å | 0.23 |
| 3 | C1-C2-C3-N4 147°; C2-C3-N4-C5 -68°; C3-N4-C5-C6 -166°; C5-C6-N7-H18 -160°; C2-C3-S8-C9 -55°; hydrogen bond N4-H···O10 2.22 Å | 0.84 |
| 4 | C1-C2-C3-N4 10°; C2-C3-N4-C5 -92°; C3-N4-C5-C6 170°; C5-C6-N7-H18 165°; C2-C3-S8-C9 162° | 1.64 |
| 5 | C1-C2-C3-N4 118°; C2-C3-N4-C5 -66°; C3-N4-C5-C6 -153°; C5-C6-N7-H18 20°; C2-C3-S8-C9 51° | 1.90 |

C=C[C@@H](N/C=C/N)c1ccc(C#N)cc1:

| conformer | shape | energy above the lowest (kcal/mol) |
| --- | --- | --- |
| 1 | C1-C2-C3-N4 119°; C2-C3-N4-C5 -171°; C3-N4-C5-C6 125°; C5-C6-N7-H23 14°; C2-C3-C8-C9 91° | 0.00 |
| 2 | C1-C2-C3-N4 -13°; C2-C3-N4-C5 -166°; C3-N4-C5-C6 -10°; C5-C6-N7-H23 12°; C2-C3-C8-C9 89° | 0.17 |
| 3 | C1-C2-C3-N4 121°; C2-C3-N4-C5 -171°; C3-N4-C5-C6 124°; C5-C6-N7-H23 -139°; C2-C3-C8-C9 92° | 0.28 |
| 4 | C1-C2-C3-N4 -11°; C2-C3-N4-C5 -175°; C3-N4-C5-C6 123°; C5-C6-N7-H23 139°; C2-C3-C8-C9 109° | 0.48 |
| 5 | C1-C2-C3-N4 -7°; C2-C3-N4-C5 -83°; C3-N4-C5-C6 17°; C5-C6-N7-H23 -133°; C2-C3-C8-C9 126° | 0.48 |